Proton affinities (calculated, gas phase, 298.15 K, ±2 kJ/mol)

**COC(=O)CC(=O)OCN**

ion formed	atom	proton affinity (kJ/mol)
COC(=O)CC(=O)OC[NH3+]	N	919

**N#CCCC(Cl)C(=O)O**

ion formed	atom	proton affinity (kJ/mol)
[NH+]#CCCC(Cl)C(=O)O	N	803
N#CCCC(Cl)C(O)=[OH+]	O	796
N#CCCC(Cl)C(=O)[OH2+]	O	732

**CSC1CCC(=O)C(Cl)C1**

ion formed	atom	proton affinity (kJ/mol)
CSC1CCC(=[OH+])C(Cl)C1	O	841
C[SH+]C1CCC(=O)C(Cl)C1	S	829

**CN(C)CCCCC(=O)O**

ion formed	atom	proton affinity (kJ/mol)
C[NH+](C)CCCCC(=O)O	N	1007